# Calculated conformers (gas phase, atoms numbered as in the SMILES, hydrogens last, ±0.4 kJ/mol)

## C(=C\Oc1ccccc1)/CC1CCC1

conformer,shape,energy above the lowest (kJ/mol)
1,C1-C2-O3-C4 145°; C2-O3-C4-C5 -25°; C2-C1-C10-C11 115°; C1-C10-C11-C12 -67°,0.0
2,C1-C2-O3-C4 148°; C2-O3-C4-C5 157°; C2-C1-C10-C11 118°; C1-C10-C11-C12 -67°,0.2
3,C1-C2-O3-C4 147°; C2-O3-C4-C5 157°; C2-C1-C10-C11 -109°; C1-C10-C11-C12 173°,0.7
4,C1-C2-O3-C4 -149°; C2-O3-C4-C5 25°; C2-C1-C10-C11 115°; C1-C10-C11-C12 170°,1.5
5,C1-C2-O3-C4 149°; C2-O3-C4-C5 -24°; C2-C1-C10-C11 -108°; C1-C10-C11-C12 -49°,3.8

## C(=C/c1ccccc1)/CC1CC1

conformer,shape,energy above the lowest (kJ/mol)
1,C1-C2-C3-C4 139°; C2-C1-C9-C10 111°; C1-C9-C10-C11 83°,0.0
2,C1-C2-C3-C4 141°; C2-C1-C9-C10 -134°; C1-C9-C10-C11 152°,0.2
3,C1-C2-C3-C4 137°; C2-C1-C9-C10 -126°; C1-C9-C10-C11 154°,0.5
4,C1-C2-C3-C4 49°; C2-C1-C9-C10 -127°; C1-C9-C10-C11 162°,3.5
5,C1-C2-C3-C4 -53°; C2-C1-C9-C10 125°; C1-C9-C10-C11 -166°,3.7